Relaxed molecules: computed positions (Å); atoms in the order of the SMILES, hydrogens last

**OCc1ccc([C@@H]2CO2)[nH]1**

{"atoms": ["O", "C", "C", "C", "C", "C", "C", "C", "O", "N", "H", "H", "H", "H", "H", "H", "H", "H", "H"],
 "positions": [[2.056, 2.391, -0.876], [0.765, 2.545, -0.293], [-0.057, 1.31, -0.384], [-1.297, 1.086, -0.934], [-1.599, -0.295, -0.766], [-0.529, -0.864, -0.117], [-0.285, -2.239, 0.34], [0.124, -2.53, 1.719], [1.082, -2.541, 0.655], [0.391, 0.118, 0.124], [1.929, 2.1, -1.782], [0.959, 2.812, 0.746], [0.214, 3.368, -0.751], [-1.918, 1.832, -1.4], [-2.493, -0.808, -1.074], [-0.802, -3.016, -0.209], [-0.09, -3.5, 2.147], [0.222, -1.705, 2.413], [1.327, -0.064, 0.444]]}

Angles: O1–C2–C3 113°, C2–C3–C4 131°, C2–C3–N10 121°, C4–C3–N10 108°, C3–C4–C5 108°, C4–C5–C6 107°, C5–C6–C7 132°, C5–C6–N10 108°, C7–C6–N10 120°, C6–C7–C8 122°, C6–C7–O9 115°, C8–C7–O9 59°, C7–C8–O9 59°, C7–O9–C8 62°, C3–N10–C6 110°

**COc1ccc(C(CO)CO)cc1**

{"atoms": ["C", "O", "C", "C", "C", "C", "C", "C", "O", "C", "O", "C", "C", "H", "H", "H", "H", "H", "H", "H", "H", "H", "H", "H", "H", "H", "H"],
 "positions": [[-3.346, -1.259, -2.765], [-2.97, -0.071, -2.098], [-1.796, -0.097, -1.412], [-1.428, 1.093, -0.784], [-0.248, 1.17, -0.061], [0.601, 0.06, 0.054], [1.878, 0.078, 0.865], [1.637, -0.533, 2.249], [0.684, 0.201, 3.011], [2.57, 1.436, 0.972], [1.881, 2.397, 1.753], [0.215, -1.117, -0.582], [-0.967, -1.211, -1.313], [-3.488, -2.08, -2.059], [-2.603, -1.545, -3.51], [-4.287, -1.04, -3.258], [-2.079, 1.95, -0.878], [0.029, 2.1, 0.412], [2.593, -0.583, 0.364], [1.317, -1.572, 2.146], [2.557, -0.515, 2.832], [-0.139, 0.205, 2.511], [2.687, 1.868, -0.022], [3.573, 1.269, 1.383], [1.494, 1.932, 2.504], [0.855, -1.99, -0.518], [-1.219, -2.142, -1.795]]}

Angles: C1–O2–C3 117°, O2–C3–C4 116°, O2–C3–C13 124°, C4–C3–C13 120°, C3–C4–C5 120°, C4–C5–C6 121°, C5–C6–C7 123°, C5–C6–C12 118°, C7–C6–C12 119°, C6–C7–C8 110°, C6–C7–C10 115°, C8–C7–C10 111°, C7–C8–O9 113°, C7–C10–O11 115°, C6–C12–C13 122°, C3–C13–C12 119°

**CC(=O)NC=C=CCB(O)O**

{"atoms": ["C", "C", "O", "N", "C", "C", "C", "C", "B", "O", "O", "H", "H", "H", "H", "H", "H", "H", "H", "H", "H"],
 "positions": [[2.089, 1.934, -2.222], [1.092, 1.344, -1.259], [1.404, 0.46, -0.481], [-0.161, 1.87, -1.315], [-1.25, 1.494, -0.504], [-1.215, 0.671, 0.515], [-1.267, -0.152, 1.53], [-1.438, -1.639, 1.414], [-0.051, -2.43, 1.456], [0.025, -3.692, 1.982], [1.096, -1.934, 0.956], [2.897, 2.382, -1.648], [2.511, 1.127, -2.816], [1.66, 2.684, -2.883], [-0.335, 2.582, -1.999], [-2.179, 1.968, -0.796], [-1.087, 0.251, 2.522], [-2.109, -1.994, 2.2], [-1.918, -1.875, 0.46], [-0.808, -3.994, 2.338], [1.042, -1.057, 0.552]]}

Angles: C1–C2–O3 122°, C1–C2–N4 116°, O3–C2–N4 123°, C2–N4–C5 126°, N4–C5–C6 126°, C5–C6–C7 176°, C6–C7–C8 125°, C7–C8–B9 113°, C8–B9–O10 121°, C8–B9–O11 123°, O10–B9–O11 116°

**Nc1ccc(/C=C/CF)cc1**

{"atoms": ["N", "C", "C", "C", "C", "C", "C", "C", "F", "C", "C", "H", "H", "H", "H", "H", "H", "H", "H", "H", "H"],
 "positions": [[1.804, -0.808, 3.532], [1.239, -0.444, 2.311], [1.961, 0.304, 1.382], [1.407, 0.609, 0.147], [0.127, 0.18, -0.208], [-0.401, 0.517, -1.532], [-1.543, 0.082, -2.078], [-1.998, 0.521, -3.422], [-2.11, -0.577, -4.276], [-0.59, -0.566, 0.734], [-0.047, -0.876, 1.968], [2.532, -0.193, 3.854], [1.137, -1.002, 4.259], [2.958, 0.644, 1.627], [1.982, 1.192, -0.56], [0.216, 1.192, -2.118], [-2.188, -0.613, -1.555], [-1.289, 1.218, -3.869], [-2.984, 0.983, -3.384], [-1.592, -0.904, 0.507], [-0.62, -1.457, 2.679]]}

Angles: N1–C2–C3 121°, N1–C2–C11 120°, C3–C2–C11 119°, C2–C3–C4 120°, C3–C4–C5 122°, C4–C5–C6 119°, C4–C5–C10 118°, C6–C5–C10 123°, C5–C6–C7 127°, C6–C7–C8 122°, C7–C8–F9 110°, C5–C10–C11 121°, C2–C11–C10 121°

**CN(C)/C=N/C(=O)CN**

{"atoms": ["C", "N", "C", "C", "N", "C", "O", "C", "N", "H", "H", "H", "H", "H", "H", "H", "H", "H", "H", "H"],
 "positions": [[-2.183, 2.138, -0.686], [-1.248, 1.383, 0.116], [-1.135, 1.746, 1.512], [-0.513, 0.406, -0.416], [0.344, -0.292, 0.262], [1.005, -1.267, -0.496], [0.826, -1.497, -1.677], [2.016, -2.041, 0.328], [2.73, -3.088, -0.371], [-1.914, 3.195, -0.691], [-3.193, 2.041, -0.284], [-2.173, 1.766, -1.706], [-2.097, 1.614, 2.009], [-0.836, 2.79, 1.6], [-0.39, 1.108, 1.976], [-0.681, 0.225, -1.477], [1.489, -2.456, 1.189], [2.72, -1.316, 0.738], [2.064, -3.758, -0.733], [3.172, -2.694, -1.191]]}

Angles: C1–N2–C3 117°, C1–N2–C4 121°, C3–N2–C4 122°, N2–C4–N5 123°, C4–N5–C6 114°, N5–C6–O7 126°, N5–C6–C8 112°, O7–C6–C8 122°, C6–C8–N9 116°

**COC(=O)[C@@H]1COO1**

{"atoms": ["C", "O", "C", "O", "C", "C", "O", "O", "H", "H", "H", "H", "H", "H"],
 "positions": [[-1.777, -1.006, -1.559], [-1.26, -0.025, -0.648], [0.047, -0.117, -0.42], [0.786, -0.91, -0.943], [0.5, 0.943, 0.565], [1.724, 0.577, 1.362], [0.864, 0.282, 2.492], [-0.28, 0.937, 1.78], [-1.617, -2.003, -1.16], [-1.285, -0.92, -2.523], [-2.835, -0.791, -1.644], [0.474, 1.92, 0.084], [2.385, 1.413, 1.585], [2.274, -0.298, 1.029]]}

Angles: C1–O2–C3 115°, O2–C3–O4 125°, O2–C3–C5 111°, O4–C3–C5 124°, C3–C5–C6 115°, C3–C5–O8 112°, C6–C5–O8 90°, C5–C6–O7 89°, C6–O7–O8 90°, C5–O8–O7 89°